Computed positions (Å), molecules relaxed and distorted. Atoms in the order of the SMILES, hydrogens last

C[S@](=O)c1ncccc1Oc1ccccc1

Relaxed:
atom x y z
C1 -3.657 -1.905 -0.834
S2 -2.356 -1.407 0.287
O3 -2.627 0.005 0.665
C4 -1.026 -1.317 -0.940
N5 -1.259 -1.569 -2.222
C6 -0.261 -1.366 -3.087
C7 0.987 -0.891 -2.704
C8 1.235 -0.650 -1.361
C9 0.210 -0.890 -0.456
O10 0.377 -0.783 0.893
C11 0.913 0.413 1.353
C12 0.315 1.621 1.022
C13 0.857 2.794 1.533
C14 1.969 2.753 2.369
C15 2.540 1.530 2.703
C16 2.015 0.348 2.192
H17 -4.558 -1.921 -0.227
H18 -3.439 -2.896 -1.226
H19 -3.738 -1.183 -1.641
H20 -0.479 -1.582 -4.124
H21 1.754 -0.726 -3.446
H22 2.193 -0.291 -1.010
H23 -0.578 1.624 0.411
H24 0.398 3.741 1.289
H25 2.382 3.669 2.765
H26 3.398 1.493 3.360
H27 2.438 -0.615 2.437

4.605 eV higher:
atom x y z
C1 -3.609 -1.977 -0.829
S2 -2.363 -1.410 0.280
O3 -2.599 0.078 0.593
C4 -0.990 -1.539 -0.819
N5 -1.095 -1.639 -2.240
C6 -0.228 -1.428 -3.172
C7 1.014 -0.952 -2.794
C8 1.275 -0.678 -1.329
C9 0.188 -0.848 -0.510
O10 0.304 -0.834 0.931
C11 0.995 0.439 1.314
C12 0.486 1.626 0.986
C13 1.022 2.789 1.522
C14 2.012 2.811 2.399
C15 2.615 1.590 2.739
C16 2.057 0.308 2.223
H17 -4.638 -1.964 -0.353
H18 -3.422 -2.900 -1.167
H19 -3.765 -1.254 -1.630
H20 -0.437 -1.527 -4.138
H21 1.712 -0.734 -3.474
H22 2.139 -0.334 -0.987
H23 -0.664 1.647 0.315
H24 0.435 3.750 1.325
H25 2.316 3.557 2.931
H26 3.531 1.401 3.220
H27 2.470 -0.804 2.528

C=C/C=C\C=N\c1ccncc1

0.346 eV higher:
atom x y z
C1 -0.833 -1.746 4.201
C2 -0.709 -1.261 2.937
C3 -1.674 -1.685 1.926
C4 -1.619 -1.327 0.633
C5 -0.661 -0.450 0.035
N6 -0.721 -0.177 -1.263
C7 0.267 0.677 -1.754
C8 1.422 0.096 -2.326
C9 2.378 1.007 -2.861
N10 2.220 2.313 -2.909
C11 1.132 2.821 -2.362
C12 0.097 2.064 -1.772
H13 -1.635 -2.345 4.529
H14 -0.095 -1.416 4.965
H15 0.088 -0.640 2.685
H16 -2.481 -2.341 2.243
H17 -2.454 -1.634 -0.057
H18 0.172 -0.087 0.605
H19 1.590 -0.960 -2.305
H20 3.267 0.600 -3.351
H21 1.032 3.912 -2.379
H22 -0.766 2.538 -1.364

Relaxed:
atom x y z
C1 -0.820 -1.724 4.207
C2 -0.715 -1.299 2.941
C3 -1.681 -1.666 1.921
C4 -1.664 -1.297 0.624
C5 -0.655 -0.451 0.014
N6 -0.726 -0.155 -1.229
C7 0.276 0.672 -1.761
C8 1.425 0.130 -2.331
C9 2.363 0.994 -2.880
N10 2.237 2.324 -2.906
C11 1.124 2.825 -2.364
C12 0.121 2.056 -1.788
H13 -1.636 -2.364 4.515
H14 -0.094 -1.444 4.955
H15 0.114 -0.662 2.669
H16 -2.493 -2.302 2.255
H17 -2.444 -1.637 -0.043
H18 0.161 -0.073 0.632
H19 1.576 -0.939 -2.347
H20 3.267 0.594 -3.322
H21 1.028 3.902 -2.387
H22 -0.764 2.516 -1.373

N[C@H](CF)C[SiH3]

Relaxed:
atom x y z
N1 1.349 -0.507 0.470
C2 0.266 0.467 0.398
C3 -0.278 0.869 1.752
F4 0.747 1.397 2.531
C5 -0.850 -0.085 -0.481
Si6 -0.194 -0.724 -2.123
H7 2.088 -0.165 1.069
H8 1.013 -1.372 0.878
H9 0.679 1.362 -0.073
H10 -1.050 1.634 1.662
H11 -0.678 0.002 2.281
H12 -1.603 0.683 -0.667
H13 -1.363 -0.902 0.039
H14 -1.325 -0.825 -3.070
H15 0.409 -2.062 -1.996
H16 0.792 0.228 -2.669

5.608 eV higher:
atom x y z
N1 1.334 -0.468 0.476
C2 0.159 0.478 0.317
C3 -0.315 0.810 1.782
F4 0.706 1.386 2.562
C5 -0.886 -0.199 -0.451
Si6 -0.039 -0.590 -2.048
H7 2.116 -0.192 1.076
H8 0.918 -1.344 0.898
H9 0.705 1.302 -0.150
H10 -1.048 1.732 1.726
H11 -0.774 0.017 2.231
H12 -1.450 0.749 -0.633
H13 -1.303 -0.731 -0.137
H14 -1.149 -0.870 -3.029
H15 0.392 -1.985 -2.032
H16 0.848 0.314 -2.815

C=COC/C=C/c1ccc(N)cc1

5.307 eV higher:
atom x y z
C1 -5.310 1.289 -0.473
C2 -4.577 1.324 0.630
O3 -3.259 0.946 0.736
C4 -2.438 0.943 -0.408
C5 -1.060 0.740 -0.072
C6 -0.483 -0.272 -0.385
C7 1.072 -0.528 -0.143
C8 1.965 0.406 0.535
C9 3.240 0.262 1.075
C10 3.805 -0.880 0.327
N11 5.204 -1.121 0.466
C12 3.019 -1.797 -0.510
C13 1.722 -1.667 -0.619
H14 -6.451 1.233 -0.551
H15 -4.922 1.248 -1.412
H16 -5.154 1.378 1.582
H17 -2.727 0.007 -0.982
H18 -2.675 1.906 -0.984
H19 -0.721 1.579 0.529
H20 -0.846 -0.977 -1.046
H21 1.440 1.435 1.049
H22 3.758 0.875 1.379
H23 5.425 -2.108 0.404
H24 5.443 -0.695 1.303
H25 3.650 -2.778 -0.825
H26 1.234 -2.261 -1.332

Relaxed:
atom x y z
C1 -5.311 1.279 -0.493
C2 -4.622 1.190 0.647
O3 -3.291 1.015 0.800
C4 -2.537 0.929 -0.405
C5 -1.099 0.795 -0.046
C6 -0.352 -0.242 -0.442
C7 1.070 -0.461 -0.175
C8 1.848 0.398 0.609
C9 3.189 0.149 0.834
C10 3.809 -0.979 0.286
N11 5.176 -1.195 0.467
C12 3.044 -1.844 -0.496
C13 1.699 -1.583 -0.717
H14 -6.377 1.420 -0.435
H15 -4.859 1.217 -1.470
H16 -5.107 1.252 1.610
H17 -2.874 0.069 -0.990
H18 -2.714 1.837 -0.992
H19 -0.680 1.596 0.550
H20 -0.833 -1.016 -1.034
H21 1.401 1.276 1.056
H22 3.772 0.833 1.439
H23 5.464 -2.151 0.354
H24 5.554 -0.792 1.307
H25 3.505 -2.721 -0.932
H26 1.124 -2.269 -1.325

FC/C=C\OCc1ccccc1

10.487 eV higher:
atom x y z
F1 -2.819 -2.530 1.105
C2 -2.876 -2.105 -0.340
C3 -1.607 -2.180 -0.990
C4 -1.036 -1.080 -1.341
O5 -1.398 0.399 -1.063
C6 -0.246 1.137 -1.099
C7 0.753 0.923 -0.063
C8 0.333 0.634 1.138
C9 1.254 0.525 2.334
C10 2.264 1.037 2.080
C11 2.736 1.367 0.521
C12 2.047 1.401 -0.379
H13 -3.894 -2.646 -0.533
H14 -3.263 -0.982 -0.084
H15 -0.951 -3.105 -1.030
H16 -0.023 -1.381 -1.756
H17 -0.906 1.998 -1.393
H18 0.275 1.313 -2.336
H19 -0.651 0.261 1.067
H20 0.900 0.275 3.243
H21 3.182 0.883 2.749
H22 4.128 1.807 0.430
H23 2.296 1.671 -1.454

Relaxed:
atom x y z
F1 -2.829 -2.592 1.055
C2 -2.955 -2.038 -0.222
C3 -1.665 -2.151 -0.951
C4 -0.953 -1.096 -1.349
O5 -1.384 0.180 -1.173
C6 -0.357 1.157 -1.288
C7 0.654 1.079 -0.174
C8 0.271 0.669 1.102
C9 1.203 0.627 2.132
C10 2.523 1.000 1.897
C11 2.909 1.409 0.626
C12 1.978 1.442 -0.406
H13 -3.751 -2.589 -0.722
H14 -3.249 -0.999 -0.105
H15 -1.276 -3.135 -1.166
H16 -0.003 -1.203 -1.862
H17 -0.879 2.112 -1.270
H18 0.142 1.060 -2.256
H19 -0.752 0.367 1.280
H20 0.900 0.300 3.116
H21 3.247 0.964 2.699
H22 3.935 1.689 0.435
H23 2.284 1.748 -1.398

N#CC(=O)/C=C/CO

7.158 eV higher:
atom x y z
N1 -1.593 -2.933 1.429
C2 -0.916 -1.797 1.689
C3 -0.333 -0.455 1.855
O4 0.312 -0.671 3.277
C5 0.150 0.078 0.893
C6 -0.146 -0.093 -0.536
C7 0.250 0.797 -1.532
O8 0.968 2.003 -1.042
H9 0.650 1.049 1.029
H10 -0.673 -0.999 -0.736
H11 -0.725 0.993 -1.967
H12 0.803 0.011 -2.322
H13 1.155 2.291 -1.836

Relaxed:
atom x y z
N1 -1.599 -2.820 1.423
C2 -0.944 -1.900 1.673
C3 -0.104 -0.714 1.978
O4 0.238 -0.513 3.120
C5 0.250 0.136 0.842
C6 -0.162 -0.130 -0.402
C7 0.171 0.705 -1.586
O8 0.982 1.788 -1.191
H9 0.866 0.995 1.065
H10 -0.779 -1.001 -0.597
H11 -0.764 1.049 -2.040
H12 0.677 0.074 -2.325
H13 1.169 2.328 -1.960

COS(=O)(=O)OCc1ccco1

Relaxed:
atom x y z
C1 -1.023 2.364 -1.438
O2 -1.088 1.149 -2.215
S3 -2.002 0.011 -1.638
O4 -1.924 -1.037 -2.584
O5 -3.228 0.551 -1.194
O6 -1.230 -0.394 -0.330
C7 0.033 -1.093 -0.532
C8 0.824 -0.962 0.703
C9 1.121 -1.823 1.707
C10 1.936 -1.095 2.631
C11 2.064 0.150 2.114
O12 1.396 0.254 0.935
H13 -0.561 2.160 -0.475
H14 -0.407 3.037 -2.021
H15 -2.022 2.769 -1.307
H16 0.550 -0.644 -1.379
H17 -0.182 -2.136 -0.746
H18 0.797 -2.846 1.779
H19 2.366 -1.450 3.549
H20 2.576 1.036 2.442

0.350 eV higher:
atom x y z
C1 -1.037 2.340 -1.438
O2 -1.059 1.128 -2.245
S3 -2.010 -0.001 -1.659
O4 -1.896 -1.032 -2.570
O5 -3.232 0.551 -1.179
O6 -1.218 -0.407 -0.334
C7 0.026 -1.082 -0.563
C8 0.841 -0.962 0.724
C9 1.107 -1.796 1.705
C10 1.974 -1.113 2.604
C11 2.067 0.153 2.096
O12 1.403 0.252 0.969
H13 -0.548 2.134 -0.455
H14 -0.399 2.996 -2.021
H15 -1.969 2.786 -1.299
H16 0.579 -0.650 -1.364
H17 -0.161 -2.132 -0.749
H18 0.808 -2.809 1.782
H19 2.373 -1.454 3.524
H20 2.572 1.046 2.434